Computed bonds broken and formed (gas phase, 298.15 K, bond dissociation enthalpies in kJ/mol, ±3 kJ/mol)

C#Cc1cccc2ccc(C(=O)O)cc12 + S (hydrogen sulfide) -> C#CS (mercaptoacetylene) + O=C(O)c1ccc2ccccc2c1; broken C-C in C#Cc1cccc2ccc(C(=O)O)cc12 588, S-H in S (hydrogen sulfide) 380; formed C-S in C#CS (mercaptoacetylene) 450, C-H in O=C(O)c1ccc2ccccc2c1 474; ΔH 968 - 924 = 44 kJ/mol